**Computed effects of one substituent (isolated molecules, 298.15 K, from a machine-learned potential, ±0.02 eV)**

Bond dissociation enthalpy:

substituent: molecule; product; bond dissociation enthalpy (eV)
4-chlorophenyl: COCC(N)C(=O)NCc1ccc(Cl)cc1; COCC(N)C(=O)N[CH]c1ccc(Cl)cc1 + [H]; 3.531
4-fluorophenyl: COCC(N)C(=O)NCc1ccc(F)cc1; COCC(N)C(=O)N[CH]c1ccc(F)cc1 + [H]; 3.615
carboxy: COCC(N)C(=O)NCC(=O)O; COCC(N)C(=O)N[CH]C(=O)O + [H]; 3.639
dimethylphosphino: COCC(N)C(=O)NCP(C)C; COCC(N)C(=O)N[CH]P(C)C + [H]; 3.976
hydroxymethyl: COCC(N)C(=O)NCCO; COCC(N)C(=O)N[CH]CO + [H]; 4.021
dimethylamino: COCC(N)C(=O)NCN(C)C; COCC(N)C(=O)N[CH]N(C)C + [H]; 4.036
H: CNC(=O)C(N)COC; [CH2]NC(=O)C(N)COC + [H]; 4.039

isopropyl: CC(C)COc1cccc(S)c1; CC(C)COc1cc[c]c(S)c1 + [H]; 4.935
acetoxy: CC(=O)OCOc1cccc(S)c1; CC(=O)OCOc1cc[c]c(S)c1 + [H]; 4.937
dimethylamino: CN(C)COc1cccc(S)c1; CN(C)COc1cc[c]c(S)c1 + [H]; 4.937
benzyl: Sc1cccc(OCCc2ccccc2)c1; Sc1[c]ccc(OCCc2ccccc2)c1 + [H]; 4.938
ethyl: CCCOc1cccc(S)c1; CCCOc1cc[c]c(S)c1 + [H]; 4.938
aminomethyl: NCCOc1cccc(S)c1; NCCOc1cc[c]c(S)c1 + [H]; 4.938
methyl: CCOc1cccc(S)c1; CCOc1cc[c]c(S)c1 + [H]; 4.938
hydroxymethyl: OCCOc1cccc(S)c1; OCCOc1cc[c]c(S)c1 + [H]; 4.941
carbamoyl: NC(=O)COc1cccc(S)c1; NC(=O)COc1cc[c]c(S)c1 + [H]; 4.943
cyano: N#CCOc1cccc(S)c1; N#CCOc1cc[c]c(S)c1 + [H]; 4.943
trifluoromethyl: FC(F)(F)COc1cccc(S)c1; FC(F)(F)COc1cc[c]c(S)c1 + [H]; 4.945
acetamido: CC(=O)NCOc1cccc(S)c1; CC(=O)NCOc1cc[c]c(S)c1 + [H]; 4.957

Proton affinity:

substituent: molecule; product; proton affinity (eV)
chloro: CC(N)(C#N)CCl; CC(N)(C#[NH+])CCl; 8.259
4-pyridyl: CC(N)(C#N)Cc1ccncc1; CC(N)(C#[NH+])Cc1ccncc1; 8.314
H: CC(C)(N)C#N; CC(C)(N)C#[NH+]; 8.338
vinyl: C=CCC(C)(N)C#N; C=CCC(C)(N)C#[NH+]; 8.383
hydroxy: CC(N)(C#N)CO; CC(N)(C#[NH+])CO; 8.405
phenoxy: CC(N)(C#N)COc1ccccc1; CC(N)(C#[NH+])COc1ccccc1; 8.454
isopropyl: CC(C)CC(C)(N)C#N; CC(C)CC(C)(N)C#[NH+]; 8.467
amino: CC(N)(C#N)CN; CC(N)(C#[NH+])CN; 8.481
aminomethyl: CC(N)(C#N)CCN; CC(N)(C#[NH+])CCN; 8.538
hydroxymethyl: CC(N)(C#N)CCO; CC(N)(C#[NH+])CCO; 8.606